Bond lengths and angles (calculated, isolated molecules, atoms numbered as in the SMILES, hydrogens last)

N#Cc1ccc(C[C@@](N)(C#N)[C@@H]2CO2)cc1:

bond,length (Å)
N1#C2,1.158
C2-C3,1.435
C3:C4,1.395
C4:C5,1.388
C5:C6,1.396
C6-C7,1.503
C7-C8,1.542
C8-N9,1.454
C8-C10,1.482
C10#N11,1.157
C8-C12,1.515
C12-C13,1.460
C13-O14,1.435
C6:C15,1.396
C15:C16,1.387
C16:C3,1.396
O14-C12,1.420

angle,value (degrees)
N1-C2-C3,179.8
C2-C3-C4,119.8
C2-C3-C16,120.0
C4-C3-C16,120.2
C3-C4-C5,119.6
C4-C5-C6,120.8
C5-C6-C7,120.3
C5-C6-C15,119.0
C7-C6-C15,120.7
C6-C7-C8,113.4
C7-C8-N9,109.9
C7-C8-C10,109.0
C7-C8-C12,108.6
N9-C8-C10,112.6

N#Cc1ccc(C[C@@](N)(C#N)[C@H]2CO2)cc1:

bond,length (Å)
N1#C2,1.158
C2-C3,1.435
C3:C4,1.395
C4:C5,1.387
C5:C6,1.396
C6-C7,1.503
C7-C8,1.542
C8-N9,1.449
C8-C10,1.486
C10#N11,1.157
C8-C12,1.520
C12-C13,1.459
C13-O14,1.438
C6:C15,1.396
C15:C16,1.387
C16:C3,1.396
O14-C12,1.419

angle,value (degrees)
N1-C2-C3,179.9
C2-C3-C4,119.9
C2-C3-C16,120.0
C4-C3-C16,120.2
C3-C4-C5,119.6
C4-C5-C6,120.8
C5-C6-C7,120.3
C5-C6-C15,119.0
C7-C6-C15,120.7
C6-C7-C8,113.3
C7-C8-N9,110.1
C7-C8-C10,108.9
C7-C8-C12,108.3
N9-C8-C10,112.5

N#Cc1ccc(C[C@@](N)(C#N)OC(F)(F)F)cc1:

bond,length (Å)
N1#C2,1.158
C2-C3,1.435
C3:C4,1.395
C4:C5,1.388
C5:C6,1.395
C6-C7,1.504
C7-C8,1.536
C8-N9,1.416
C8-C10,1.478
C10#N11,1.155
C8-O12,1.464
O12-C13,1.347
C13-F14,1.339
C13-F15,1.329
C13-F16,1.321
C6:C17,1.396
C17:C18,1.386
C18:C3,1.397

angle,value (degrees)
N1-C2-C3,179.9
C2-C3-C4,119.9
C2-C3-C18,119.9
C4-C3-C18,120.2
C3-C4-C5,119.5
C4-C5-C6,120.8
C5-C6-C7,120.1
C5-C6-C17,119.1
C7-C6-C17,120.8
C6-C7-C8,112.6
C7-C8-N9,111.0
C7-C8-C10,108.6
C7-C8-O12,103.5
N9-C8-C10,109.0

C#C[C@@](C)(O)C#N:

bond,length (Å)
C1#C2,1.204
C2-C3,1.472
C3-C4,1.523
C3-O5,1.414
C3-C6,1.487
C6#N7,1.156

angle,value (degrees)
C1-C2-C3,179.2
C2-C3-C4,111.2
C2-C3-O5,111.4
C2-C3-C6,108.6
C4-C3-O5,106.5
C4-C3-C6,109.3
O5-C3-C6,109.7
C3-C6-N7,178.8